Geometry and vibrations of FC(F)(F)O[C@H]1CCC[C@@H]2CCS[C@H]21, C9H13F3OS (calculated, isolated molecules, Å, at the energy minimum)

Frequencies (harmonic, cm-1): 37, 54, 71, 114, 156, 188, 196, 253, 300, 338, 376, 420, 433, 451, 489, 523, 551, 580, 633, 651, 696, 729, 772, 825, 859, 866, 881, 892, 951, 966, 993, 1000, 1036, 1059, 1073, 1096, 1106, 1128, 1164, 1179, 1186, 1212, 1242, 1252, 1266, 1290, 1297, 1315, 1319, 1331, 1348, 1363, 1382, 1388, 1393, 1408, 1436, 1486, 1490, 1494, 1503, 1505, 3014, 3020, 3031, 3039, 3042, 3046, 3069, 3077, 3087, 3094, 3094, 3105, 3131
Zero-point energy: 573.2 kJ/mol
Entropy at 298.15 K (vibrations below 60 cm^-1 counted as 60): 466.4 J/(mol K)
Rotational constants (GHz): 0.905, 0.482, 0.368

27
FC(F)(F)O[C@H]1CCC[C@@H]2CCS[C@H]21
H -0.880 -1.603 2.291
C 0.453 0.825 0.287
H 2.258 -1.225 0.119
H 0.753 -0.955 2.334
H 1.526 2.902 -2.285
H 1.356 0.911 0.898
C 0.874 2.078 -2.010
F -3.150 -0.292 2.161
H -0.828 0.875 2.026
C 1.314 -1.402 -0.407
O -1.809 0.023 0.411
H 2.591 0.951 -1.335
H 0.099 1.973 -2.767
H 0.710 -2.986 0.943
F -3.952 0.103 0.197
C -0.604 0.215 1.188
H 1.817 0.276 -2.773
C 0.304 -2.062 0.534
S 0.077 2.462 -0.406
H 1.533 -2.064 -1.247
H -0.587 -2.331 -0.037
C 1.629 0.764 -1.816
H -0.191 -0.268 -1.420
C -0.105 -1.139 1.683
F -2.995 1.673 1.321
C -2.946 0.374 1.011
C 0.756 -0.078 -0.903